Bond lengths and angles of N[C@@H](CCl)C(=O)NCOC(F)(F)F (calculated, gas phase, atoms numbered as in the SMILES, hydrogens last)

bond     length (Å)
N1-C2    1.455
C2-C3    1.521
C3-Cl4   1.787
C2-C5    1.532
C5=O6    1.215
C5-N7    1.359
N7-C8    1.417
C8-O9    1.444
O9-C10   1.336
C10-F11  1.344
C10-F12  1.318
C10-F13  1.340

angle        value (degrees)
N1-C2-C3     115.5
N1-C2-C5     111.9
C3-C2-C5     109.1
C2-C3-Cl4    110.4
C2-C5-O6     121.3
C2-C5-N7     114.5
O6-C5-N7     124.2
C5-N7-C8     121.2
N7-C8-O9     112.6
C8-O9-C10    115.0
O9-C10-F11   112.7
O9-C10-F12   108.8
O9-C10-F13   112.6
F11-C10-F12  108.3